Geometry (calculated, isolated molecules, Å, at the energy minimum)

31
C15H13N3
C -2.280 1.464 1.880
H 0.608 -1.814 0.859
C 2.155 1.256 -2.905
H -2.334 -2.322 0.217
H 2.224 1.569 -3.936
C 0.976 -0.074 -1.216
H -3.102 2.118 1.626
H -1.890 2.358 3.807
C 1.902 0.386 -0.244
C -0.878 -1.301 -2.025
H -1.397 -2.988 1.549
C 1.110 0.368 -2.551
C -1.869 0.476 1.000
C -0.558 0.737 3.359
H 3.837 2.360 -2.212
N 0.269 -0.020 -3.555
C 2.907 1.243 -0.611
H -2.356 0.344 0.044
H 1.809 0.065 0.784
C -0.802 -0.349 1.360
C -0.095 -0.962 -0.949
C -0.344 -1.472 0.450
C 3.036 1.684 -1.949
H -1.020 -3.459 -0.113
H -0.008 0.814 4.288
H -1.712 -1.981 -1.927
N -0.152 -0.222 2.520
N -0.702 -0.839 -3.294
C -1.610 1.600 3.090
H 3.611 1.590 0.132
C -1.335 -2.632 0.522
SMILES: C[C@H](c1ccccn1)c1cnnc2ccccc12